Isomers, computed (isolated molecules, 298.15 K, machine-learned potential, ±1.6 kJ/mol):

**C9H9NO**

isomer,enthalpy above the lowest of these (kJ/mol)
C=CCc1ccc(CC#N)o1,0
N#Cc1ccc(C2CCC2)o1,19

**C13H13F3O2**

isomer,enthalpy above the lowest of these (kJ/mol)
C=CO[C@H](/C=C/c1ccc(C)cc1)OC(F)(F)F,0
C=CO[C@H](/C=C\c1ccc(C)cc1)OC(F)(F)F,6